Conformers of O=C(CCCO)C(=O)Cc1ccc([N+](=O)[O-])cc1, calculated (gas phase, atoms numbered as in the SMILES, hydrogens last, from a machine-learned potential, ±0.004 eV):

conformer,shape,ΔE (eV)
1,O1-C2-C3-C4 -94°; C2-C3-C4-C5 -60°; C3-C4-C5-O6 70°; C4-C5-O6-H25 -170°; O1-C2-C7-O8 -156°,0.000
2,O1-C2-C3-C4 -80°; C2-C3-C4-C5 -65°; C3-C4-C5-O6 65°; C4-C5-O6-H25 -175°; O1-C2-C7-O8 -165°,0.030
3,O1-C2-C3-C4 -123°; C2-C3-C4-C5 53°; C3-C4-C5-O6 -68°; C4-C5-O6-H25 167°; O1-C2-C7-O8 -159°,0.032
4,O1-C2-C3-C4 -16°; C2-C3-C4-C5 -81°; C3-C4-C5-O6 52°; C4-C5-O6-H25 53°; O1-C2-C7-O8 176°,0.055
5,O1-C2-C3-C4 4°; C2-C3-C4-C5 73°; C3-C4-C5-O6 61°; C4-C5-O6-H25 -179°; O1-C2-C7-O8 -169°,0.076